## Electron affinities of radicals, computed (isolated molecules, 298.15 K, ±2 kJ/mol)

radical	anion	electron affinity (kJ/mol)
COCN(C)C(=O)CC[NH]	COCN(C)C(=O)CC[NH-]	125.7
COCN(C)C(=O)[CH]CN	COCN(C)C(=O)[CH-]CN	183.9
COCN(C)C(=O)[CH]CO	COCN(C)C(=O)[CH-]CO	198.9
COCN(C)C(=O)CC[O]	COCN(C)C(=O)CC[O-]	240.7